## Computed geometry (isolated molecules, Å, at the energy minimum)

### C[Si](C)(C/C=N\O)[C@@H]1CC[C@@H]2C[C@@H](S(C)(=O)=O)[C@H]21, C12H23NO3SSi

41
C[Si](C)(C/C=N\O)[C@@H]1CC[C@@H]2C[C@@H](S(C)(=O)=O)[C@H]21
C -1.03 3.33 -1.47
S -1.83 -2.41 0.28
H 1.66 2.46 -2.65
H 0.85 2.40 1.17
H -1.63 0.80 0.43
H 0.44 -2.50 -0.17
H -0.75 0.96 -3.72
H -0.18 -2.71 2.73
C 0.11 -0.43 0.66
C 1.62 1.90 -1.71
H 4.00 0.39 0.60
H 0.25 1.12 3.62
O -2.67 -1.91 1.33
Si -0.24 1.64 -1.39
H -1.46 -4.45 1.41
H -1.13 -0.49 2.37
O -2.13 -2.08 -1.09
H 2.28 0.07 -2.80
C -0.15 -1.96 0.57
C -0.92 0.53 -2.73
H 1.65 0.74 2.59
C 0.33 -2.01 2.07
H -2.11 3.25 -1.29
H 2.05 2.51 -0.92
C -1.80 -4.17 0.42
C 0.03 1.76 1.50
H -2.82 -4.50 0.27
C -0.06 -0.51 2.16
N 3.20 0.10 -1.06
H -0.75 2.41 1.89
H -0.46 -0.46 -2.70
H 1.40 -2.19 2.10
H -1.99 0.38 -2.60
C -0.54 0.90 0.30
C 0.56 0.79 2.63
O 3.30 0.85 0.13
H -0.89 3.80 -2.44
H -0.62 3.99 -0.71
H 1.19 -0.34 0.47
C 2.39 0.64 -1.88
H -1.15 -4.58 -0.35

Rotational constants (GHz): 0.480, 0.262, 0.236

### C[Si](C)(C/C=N/O)c1ccccc1N, C10H16N2OSi

30
C[Si](C)(C/C=N/O)c1ccccc1N
H 1.88 -1.27 -2.06
N 1.43 -0.76 -1.32
C -0.50 -1.44 1.48
H 1.12 -1.76 2.99
C -1.55 1.43 -1.36
C 1.21 1.12 1.63
C -0.54 0.61 -0.84
H 1.31 1.01 2.71
Si -0.40 0.41 1.01
H 1.27 -1.36 -0.53
H -2.26 1.88 -0.67
N 1.53 -2.70 1.22
C -1.83 1.27 1.85
H -2.79 0.87 1.53
C -1.68 1.69 -2.71
C 0.37 0.03 -1.75
C 0.24 0.30 -3.12
C 0.79 -2.00 1.98
H -1.83 2.34 1.65
H -2.48 2.33 -3.08
O 2.72 -3.06 1.88
H -0.84 1.32 -4.66
H 3.16 -3.61 1.24
H 1.26 2.18 1.39
H 0.95 -0.14 -3.81
H -1.26 -1.55 2.25
H 2.07 0.63 1.16
H -1.75 1.13 2.93
C -0.77 1.13 -3.60
H -0.82 -2.01 0.60

Rotational constants (GHz): 0.921, 0.415, 0.321

### C[Si](C)(C/C=N\O)c1ccccc1N, C10H16N2OSi

30
C[Si](C)(C/C=N\O)c1ccccc1N
H 0.71 -4.15 0.35
C 2.02 -0.74 -0.65
C -0.83 1.32 2.82
C -0.97 -1.38 -1.24
H -1.21 3.32 3.47
H -0.78 4.31 1.22
H 2.27 -1.50 -1.39
H 0.68 0.40 -3.36
H -0.33 -1.16 2.96
H 0.07 -1.48 1.36
H -0.15 2.85 -0.64
H 2.10 -1.21 0.33
C -0.21 1.02 0.49
C -0.42 -2.59 -1.90
C 0.41 1.02 -2.51
H 2.76 0.05 -0.70
N 0.19 -3.56 -1.34
H -0.48 -2.70 -2.98
C -0.94 2.69 2.63
Si 0.33 -0.02 -0.96
C -0.34 2.41 0.33
O 0.27 -3.35 0.06
N -0.44 -0.89 2.00
H -1.40 -1.65 -0.27
C -0.47 0.48 1.76
H 1.16 1.81 -2.43
H -1.76 -0.95 -1.85
H -1.02 0.90 3.80
C -0.69 3.25 1.38
H -0.55 1.49 -2.74

Rotational constants (GHz): 1.057, 0.420, 0.339

### C[Si](C)(C/C=N/O)c1ncncn1, C7H12N4OSi

25
C[Si](C)(C/C=N/O)c1ncncn1
H -3.76 -0.50 2.30
C -1.07 -0.57 0.50
H -0.76 -3.30 2.21
N -2.24 -0.10 0.97
C -0.06 2.21 -0.23
H 1.93 0.27 -2.00
H 0.58 2.25 0.65
N -2.35 -2.00 2.39
H -1.39 -0.65 -2.74
C -1.19 -2.37 1.85
H -0.90 0.99 -3.17
H 1.31 -1.32 -1.54
Si -0.23 0.47 -0.85
C 2.34 -0.28 0.00
C 1.46 -0.29 -1.20
H -2.31 0.73 -2.14
C -1.31 0.37 -2.37
H -1.04 2.60 0.05
N -0.51 -1.71 0.91
H 4.59 1.15 1.28
H 2.18 -1.00 0.80
O 3.93 0.46 1.33
C -2.82 -0.85 1.90
N 3.26 0.60 0.10
H 0.37 2.85 -1.00

Rotational constants (GHz): 0.939, 0.475, 0.374

### C[Si](C)(C/C=N\O)c1ncncn1, C7H12N4OSi

25
C[Si](C)(C/C=N\O)c1ncncn1
C 0.94 -2.20 0.40
C 0.40 1.41 3.02
C 0.62 1.45 -2.03
H -2.06 3.31 2.20
N -1.15 1.96 0.93
H -0.11 2.26 -2.09
N 0.63 0.73 1.89
H -1.52 -1.00 -2.29
H 0.73 1.01 -3.02
Si 0.05 0.16 -0.81
H -0.26 -4.26 -1.36
H 1.58 1.88 -1.74
C -1.28 2.56 2.11
H -1.86 -1.37 -0.61
O 0.16 -3.40 -1.29
H 1.64 -1.58 -1.52
H 1.04 1.19 3.86
C 1.39 -1.14 -0.55
N 0.35 -3.29 0.10
H 2.26 -0.63 -0.15
H 1.09 -2.05 1.46
H -2.36 0.19 -1.28
C -1.58 -0.58 -1.29
C -0.18 1.04 0.86
N -0.53 2.34 3.19

Rotational constants (GHz): 1.176, 0.456, 0.390

### C[Si](C)(C/C=N/O)c1nnc2ccncc2n1, C10H13N5OSi

30
C[Si](C)(C/C=N/O)c1nnc2ccncc2n1
C 2.91 -2.64 1.79
O 0.67 3.37 -2.87
N 0.07 -0.48 1.99
H -3.31 -1.09 0.35
C -3.20 -0.13 0.86
C -1.47 2.41 1.12
H 0.39 1.14 -2.23
H 0.50 4.29 -3.09
H -4.10 0.45 0.69
H -3.11 -0.33 1.93
H -2.36 3.03 0.99
Si -1.69 0.78 0.26
C -1.75 1.00 -1.61
C -0.19 -0.31 0.64
N 0.51 -0.86 -0.34
C 2.39 -2.29 -0.89
H -1.31 2.26 2.18
H 3.14 -2.80 2.83
H -0.62 2.96 0.71
C -0.54 1.69 -2.14
N 3.40 -3.05 -0.54
H -2.64 1.59 -1.85
N -0.59 2.92 -2.44
H -1.85 0.02 -2.07
C 1.83 -1.82 1.42
C 1.55 -1.64 0.06
H 4.49 -3.85 1.02
H 2.18 -2.15 -1.94
C 3.65 -3.22 0.79
N 1.06 -1.23 2.38

Rotational constants (GHz): 0.644, 0.265, 0.212